## Bond lengths and angles, calculated (isolated molecules, atoms numbered as in the SMILES, hydrogens last)

### CC(C)/C(O)=C/C(=O)CCC(=O)O

bond,length (Å)
C1-C2,1.528
C2-C3,1.529
C2-C4,1.498
C4-O5,1.326
C4=C6,1.362
C6-C7,1.440
C7=O8,1.239
C7-C9,1.512
C9-C10,1.514
C10-C11,1.503
C11=O12,1.203
C11-O13,1.347
C1-H14,1.089
C1-H15,1.089
C1-H16,1.089
C2-H17,1.091
C3-H18,1.089
C3-H19,1.089
C3-H20,1.089
O5-H21,0.992
C6-H22,1.079
C9-H23,1.090
C9-H24,1.092
C10-H25,1.088
C10-H26,1.091
O13-H27,0.965

angle,value (degrees)
C1-C2-C3,111.0
C1-C2-C4,110.5
C3-C2-C4,110.0
C2-C4-O5,114.1
C2-C4-C6,123.7
O5-C4-C6,122.2
C4-C6-C7,120.8
C6-C7-O8,122.2
C6-C7-C9,118.0
O8-C7-C9,119.8
C7-C9-C10,112.3
C9-C10-C11,111.3
C10-C11-O12,125.5
C10-C11-O13,111.8

### CC(C)/C(O)=C\C(=O)CCC(=O)O

bond,length (Å)
C1-C2,1.525
C2-C3,1.531
C2-C4,1.499
C4-O5,1.353
C4=C6,1.351
C6-C7,1.462
C7=O8,1.221
C7-C9,1.519
C9-C10,1.513
C10-C11,1.503
C11=O12,1.203
C11-O13,1.347
C1-H14,1.089
C1-H15,1.088
C1-H16,1.089
C2-H17,1.087
C3-H18,1.089
C3-H19,1.090
C3-H20,1.088
O5-H21,0.962
C6-H22,1.085
C9-H23,1.091
C9-H24,1.092
C10-H25,1.087
C10-H26,1.091
O13-H27,0.965

angle,value (degrees)
C1-C2-C3,111.3
C1-C2-C4,112.0
C3-C2-C4,108.9
C2-C4-O5,112.3
C2-C4-C6,126.7
O5-C4-C6,121.0
C4-C6-C7,125.6
C6-C7-O8,124.9
C6-C7-C9,114.9
O8-C7-C9,120.2
C7-C9-C10,111.7
C9-C10-C11,111.3
C10-C11-O12,125.5
C10-C11-O13,111.9